Reaction thermochemistry, computed (isolated molecules, 298.15 K, ±0.7 kcal/mol):

reaction	type	heat of reaction (kcal/mol)	ΔG (kcal/mol)
CC(C)OC(=O)CC1CCC1 + ClCl → CC(C)OC(=O)CC1CC(Cl)C1 + Cl	chlorination of a saturated carbon	-32.4	-31.7